# Calculated geometry (isolated molecules, Å, at the energy minimum)

## CSc1cccc2cc(N(C)C)[nH]c12, C11H14N2S

28
CSc1cccc2cc(N(C)C)[nH]c12
C -1.364 1.119 0.239
C -0.645 0.810 -0.889
H -1.054 3.430 -1.551
N -0.582 1.439 -2.125
H 3.668 -2.761 0.132
H 2.846 -1.198 0.322
C -1.408 2.627 -2.210
H 0.692 2.016 -3.663
S 1.332 -3.083 0.356
C -1.558 -0.203 2.487
C 0.763 1.666 -2.636
H 0.469 -0.927 -1.402
C 2.894 -2.224 0.677
N 0.071 -0.354 -0.679
C -0.232 -0.839 0.572
H 1.306 2.411 -2.043
C -1.120 0.067 1.188
H -2.238 0.470 2.991
H -1.978 1.990 0.382
H 3.120 -2.240 1.740
H 0.091 -3.143 2.995
C -0.238 -2.247 2.487
H 1.335 0.742 -2.634
H -1.457 -1.580 4.121
H -2.432 2.378 -1.942
H -1.394 2.987 -3.236
C -1.116 -1.357 3.120
C 0.226 -1.995 1.200

Rotational constants (GHz): 0.960, 0.441, 0.319

## NC(N)C(=O)OCC=O, C4H8N2O3

17
NC(N)C(=O)OCC=O
O -1.482 0.421 -0.188
N -1.267 -2.085 1.112
C 0.336 1.636 -2.293
H -1.816 -2.266 0.282
H 0.876 -1.968 2.417
C 0.572 1.909 -0.827
O 0.307 0.535 -2.773
H 0.466 -1.901 0.018
H 1.491 2.483 -0.715
H -0.263 2.495 -0.439
N 0.651 -1.078 1.993
H 1.514 -0.592 1.791
C -0.093 -1.328 0.769
H -1.844 -1.533 1.734
C -0.394 0.018 0.119
H 0.199 2.542 -2.909
O 0.747 0.713 -0.093

Rotational constants (GHz): 3.280, 1.001, 0.913

## N#CCOC(=O)NCC(=O)O, C5H6N2O4

17
N#CCOC(=O)NCC(=O)O
H -0.408 1.297 -1.670
N -2.043 -3.909 -0.026
C -1.082 -3.447 0.418
H 1.280 1.436 -1.224
O 0.012 -1.466 1.172
C 0.007 2.873 -0.311
O -0.343 3.132 0.810
O 0.622 -1.265 -1.006
N 0.063 0.549 0.238
H 0.985 -3.115 0.382
O 0.214 3.793 -1.262
C 0.264 1.486 -0.831
H -0.259 0.893 1.126
H 0.271 -3.277 2.008
C 0.263 -0.763 0.031
C 0.133 -2.871 1.011
H 0.023 4.653 -0.867

Rotational constants (GHz): 3.223, 0.427, 0.416

## CC(=O)Nc1cncc([C@H](C)CC2CCC2)c1C, C15H22N2O

40
CC(=O)Nc1cncc([C@H](C)CC2CCC2)c1C
H -3.798 -1.437 -2.045
C -2.178 -1.444 -0.590
H -2.256 0.651 -1.211
H -1.310 -1.305 -2.539
C 1.253 2.422 -0.725
H -4.188 -2.497 -0.676
H 1.754 -1.179 1.700
H -4.673 0.411 -0.609
C 0.863 -0.563 1.586
C 0.653 -0.227 -0.924
H 1.503 3.475 -0.658
N 1.625 2.257 1.650
H -1.998 -1.960 0.358
H 2.307 -2.182 -1.876
C 3.052 2.821 3.531
H -4.224 -0.500 0.843
C 0.946 0.280 0.349
C 0.658 0.654 -2.004
N 0.928 1.957 -1.928
H 1.266 3.184 1.802
H -1.958 0.527 0.531
C -3.952 -0.287 -0.190
C -3.668 -1.588 -0.972
C -1.142 -1.864 -1.612
H 0.419 0.288 -2.995
C 1.270 -2.306 -2.185
H 0.441 -2.226 -0.230
H 1.156 -1.847 -3.167
H -0.010 -1.212 1.551
H 3.426 2.233 4.364
C 1.282 1.636 0.422
H -1.296 -2.920 -1.854
O 3.367 0.890 2.152
C 2.720 1.887 2.393
C -2.453 0.057 -0.317
H 3.845 3.495 3.208
H 2.198 3.412 3.853
H 0.788 0.064 2.471
H 1.067 -3.372 -2.291
C 0.314 -1.683 -1.167

Rotational constants (GHz): 0.668, 0.247, 0.229

## CN(C)[C@H]1C[N@@]1CO, C5H12N2O

20
CN(C)[C@H]1C[N@@]1CO
H -0.338 1.991 2.508
N -0.198 -0.602 -0.439
H -1.570 0.415 0.566
H 0.946 -2.370 -0.138
H -1.126 -1.492 -2.083
N 0.821 1.167 1.019
C -0.312 -0.799 -1.879
C 0.669 1.759 -0.308
C -0.365 1.115 1.865
C 0.034 -1.879 0.228
H -0.530 0.151 -2.362
H 0.610 -1.211 -2.311
C 0.885 0.303 -0.146
H -0.812 -2.540 0.048
H 1.480 2.395 -0.633
H 1.878 -0.106 -0.337
O -1.610 1.139 1.210
H -0.264 0.221 2.486
H -0.330 2.064 -0.592
H 0.133 -1.722 1.299

Rotational constants (GHz): 3.001, 1.671, 1.469

## OC/C=C/C=C/CCl, C6H9ClO

17
OC/C=C/C=C/CCl
H -2.723 3.022 -0.143
O 2.642 -2.808 0.129
H 0.636 -3.072 -0.368
H -1.000 3.383 0.083
C 1.507 -2.479 -0.661
C -1.509 1.323 0.343
H -0.775 -1.254 0.138
C -0.001 -0.554 -0.159
H 1.777 -2.760 -1.678
H -2.288 0.632 0.644
C -0.322 0.859 -0.070
H 0.454 1.561 -0.358
H 1.964 -0.334 -0.877
H 2.467 -2.514 1.026
C -1.829 2.769 0.420
C 1.179 -1.024 -0.586
Cl -2.180 3.250 2.118

Rotational constants (GHz): 6.512, 0.422, 0.409